# Conformers (computed, gas phase, atoms numbered as in the SMILES, hydrogens last, ±0.1 kcal/mol)

## COc1ccc(C(C)(OC)OC)cc1

| conformer | shape | relative energy (kcal/mol) |
| --- | --- | --- |
| 1 | C1-O2-C3-C4 0°; C5-C6-C7-C8 105°; C6-C7-O9-C10 177°; C6-C7-O11-C12 62° | 0.00 |
| 2 | C1-O2-C3-C4 -179°; C5-C6-C7-C8 105°; C6-C7-O9-C10 177°; C6-C7-O11-C12 62° | 0.17 |
| 3 | C1-O2-C3-C4 180°; C5-C6-C7-C8 48°; C6-C7-O9-C10 -62°; C6-C7-O11-C12 -77° | 3.74 |
| 4 | C1-O2-C3-C4 2°; C5-C6-C7-C8 46°; C6-C7-O9-C10 -59°; C6-C7-O11-C12 -76° | 3.79 |

## COc1ccc(C(CB(O)O)(OC)OC)cc1

| conformer | shape | relative energy (kcal/mol) |
| --- | --- | --- |
| 1 | C1-O2-C3-C4 -1°; C5-C6-C7-C8 115°; C6-C7-C8-B9 -67°; C7-C8-B9-O10 158°; C8-B9-O10-H25 178°; hydrogen bond O11-H···O14 1.97 Å | 0.00 |
| 2 | C1-O2-C3-C4 179°; C5-C6-C7-C8 -72°; C6-C7-C8-B9 164°; C7-C8-B9-O10 -37°; C8-B9-O10-H25 6°; hydrogen bond O10-H···O14 1.90 Å | 0.04 |
| 3 | C1-O2-C3-C4 -180°; C5-C6-C7-C8 112°; C6-C7-C8-B9 -67°; C7-C8-B9-O10 50°; C8-B9-O10-H25 -5° | 1.23 |
| 4 | C1-O2-C3-C4 1°; C5-C6-C7-C8 -113°; C6-C7-C8-B9 67°; C7-C8-B9-O10 142°; C8-B9-O10-H25 -1° | 3.67 |

## COc1ccc(C(C[C@@H]2CO2)(OC)OC)cc1

| conformer | shape | relative energy (kcal/mol) |
| --- | --- | --- |
| 1 | C1-O2-C3-C4 0°; C5-C6-C7-C8 -109°; C6-C7-C8-C9 64°; C7-C8-C9-C10 158°; C6-C7-O12-C13 -179° | 0.00 |
| 2 | C1-O2-C3-C4 0°; C5-C6-C7-C8 -108°; C6-C7-C8-C9 64°; C7-C8-C9-C10 -92°; C6-C7-O12-C13 -179° | 0.09 |
| 3 | C1-O2-C3-C4 -1°; C5-C6-C7-C8 71°; C6-C7-C8-C9 64°; C7-C8-C9-C10 -91°; C6-C7-O12-C13 -60° | 0.24 |
| 4 | C1-O2-C3-C4 0°; C5-C6-C7-C8 109°; C6-C7-C8-C9 -56°; C7-C8-C9-C10 -98°; C6-C7-O12-C13 60° | 1.20 |
| 5 | C1-O2-C3-C4 1°; C5-C6-C7-C8 -69°; C6-C7-C8-C9 -62°; C7-C8-C9-C10 157°; C6-C7-O12-C13 179° | 1.65 |

## COc1ccc(C(CCF)(OC)OC)cc1

| conformer | shape | relative energy (kcal/mol) |
| --- | --- | --- |
| 1 | C1-O2-C3-C4 180°; C5-C6-C7-C8 67°; C6-C7-C8-C9 63°; C7-C8-C9-F10 178°; C6-C7-O11-C12 -59° | 0.00 |
| 2 | C1-O2-C3-C4 -1°; C5-C6-C7-C8 66°; C6-C7-C8-C9 63°; C7-C8-C9-F10 178°; C6-C7-O11-C12 -59° | 0.16 |
| 3 | C1-O2-C3-C4 0°; C5-C6-C7-C8 -110°; C6-C7-C8-C9 60°; C7-C8-C9-F10 76°; C6-C7-O11-C12 -62° | 0.29 |
| 4 | C1-O2-C3-C4 -179°; C5-C6-C7-C8 67°; C6-C7-C8-C9 66°; C7-C8-C9-F10 -77°; C6-C7-O11-C12 -58° | 1.48 |
| 5 | C1-O2-C3-C4 -180°; C5-C6-C7-C8 91°; C6-C7-C8-C9 45°; C7-C8-C9-F10 65°; C6-C7-O11-C12 65° | 2.55 |